# Bond lengths and angles (computed, isolated molecules, atoms numbered as in the SMILES, hydrogens last)

## C#Cc1ncc(OCC)c(C#N)c1S(N)(=O)=O

bond     length (Å)
C1#C2    1.205
C2-C3    1.432
C3:N4    1.345
N4:C5    1.324
C5:C6    1.398
C6-O7    1.339
O7-C8    1.432
C8-C9    1.506
C6:C10   1.397
C10-C11  1.433
C11#N12  1.158
C10:C13  1.400
C13-S14  1.788
S14-N15  1.628
S14=O16  1.420
S14=O17  1.424
C13:C3   1.402
C1-H18   1.062
C5-H19   1.080
C8-H20   1.092
C8-H21   1.092
C9-H22   1.087
C9-H23   1.088
C9-H24   1.087
N15-H25  1.008
N15-H26  1.009

angle        value (degrees)
C1-C2-C3     175.2
C2-C3-N4     114.4
C2-C3-C13    124.4
N4-C3-C13    121.2
C3-N4-C5     120.0
N4-C5-C6     123.1
C5-C6-O7     125.5
C5-C6-C10    117.5
O7-C6-C10    117.0
C6-O7-C8     117.7
O7-C8-C9     107.0
C6-C10-C11   117.7
C6-C10-C13   119.6
C11-C10-C13  122.7

## C#Cc1ncc(S(=O)(=O)N[C@@H]2CCC[C@H](Cl)C2)cc1SC

bond      length (Å)
C1#C2     1.206
C2-C3     1.431
C3:N4     1.340
N4:C5     1.328
C5:C6     1.392
C6-S7     1.762
S7=O8     1.426
S7=O9     1.430
S7-N10    1.628
N10-C11   1.462
C11-C12   1.524
C12-C13   1.525
C13-C14   1.527
C14-C15   1.517
C15-Cl16  1.793
C15-C17   1.518
C6:C18    1.386
C18:C19   1.393
C19-S20   1.750
S20-C21   1.798
C19:C3    1.411
C17-C11   1.527
C1-H22    1.062
C5-H23    1.082
N10-H24   1.011
C11-H25   1.094
C12-H26   1.089
C12-H27   1.095
C13-H28   1.089
C13-H29   1.094
C14-H30   1.093
C14-H31   1.089
C15-H32   1.090
C17-H33   1.089
C17-H34   1.094
C18-H35   1.079
C21-H36   1.088
C21-H37   1.087
C21-H38   1.088

angle      value (degrees)
C1-C2-C3   177.2
C2-C3-N4   117.1
C2-C3-C19  119.3
N4-C3-C19  123.6
C3-N4-C5   118.2
N4-C5-C6   122.2
C5-C6-S7   120.0
C5-C6-C18  120.2
S7-C6-C18  119.9
C6-S7-O8   108.5
C6-S7-O9   106.2
C6-S7-N10  103.0
O8-S7-O9   121.7
O8-S7-N10  105.7

## C#Cc1ncc2c(Br)c(Nc3nnon3)c(C(N)=O)nc2n1

bond     length (Å)
C1#C2    1.205
C2-C3    1.435
C3:N4    1.369
N4:C5    1.307
C5:C6    1.419
C6:C7    1.410
C7-Br8   1.872
C7:C9    1.383
C9-N10   1.398
N10-C11  1.370
C11:N12  1.382
N12:N13  1.255
N13:O14  1.379
O14:N15  1.369
C9:C16   1.429
C16-C17  1.516
C17-N18  1.338
C17=O19  1.226
C16:N20  1.313
N20:C21  1.351
C21:N22  1.353
N22:C3   1.314
C21:C6   1.409
N15:C11  1.301
C1-H23   1.062
C5-H24   1.082
N10-H25  1.020
N18-H26  1.003
N18-H27  1.006

angle      value (degrees)
C1-C2-C3   179.6
C2-C3-N4   115.5
C2-C3-N22  117.5
N4-C3-N22  127.0
C3-N4-C5   116.4
N4-C5-C6   122.6
C5-C6-C7   125.5
C5-C6-C21  115.9
C7-C6-C21  118.6
C6-C7-Br8  119.7
C6-C7-C9   119.5
Br8-C7-C9  120.7
C7-C9-N10  122.7
C7-C9-C16  116.8

## C#Cc1ncc2c(C=O)cccc2c1O/C=N/[C@@H]1CS1

bond     length (Å)
C1#C2    1.206
C2-C3    1.430
C3:N4    1.360
N4:C5    1.313
C5:C6    1.422
C6:C7    1.429
C7-C8    1.481
C8=O9    1.209
C7:C10   1.377
C10:C11  1.409
C11:C12  1.368
C12:C13  1.418
C13:C14  1.408
C14-O15  1.383
O15-C16  1.354
C16=N17  1.258
N17-C18  1.418
C18-C19  1.474
C19-S20  1.821
C14:C3   1.376
S20-C18  1.839
C13:C6   1.415
C1-H21   1.062
C5-H22   1.079
C8-H23   1.105
C10-H24  1.083
C11-H25  1.080
C12-H26  1.080
C16-H27  1.085
C18-H28  1.081
C19-H29  1.082
C19-H30  1.080

angle       value (degrees)
C1-C2-C3    178.3
C2-C3-N4    117.7
C2-C3-C14   120.3
N4-C3-C14   122.0
C3-N4-C5    118.6
N4-C5-C6    123.9
C5-C6-C7    124.2
C5-C6-C13   117.6
C7-C6-C13   118.2
C6-C7-C8    124.7
C6-C7-C10   119.6
C8-C7-C10   115.7
C7-C8-O9    126.7
C7-C10-C11  121.6

## C#Cc1ncc2ncc(O)nc2n1

bond     length (Å)
C1#C2    1.205
C2-C3    1.436
C3:N4    1.361
N4:C5    1.314
C5:C6    1.406
C6:N7    1.367
N7:C8    1.300
C8:C9    1.435
C9-O10   1.337
C9:N11   1.298
N11:C12  1.363
C12:N13  1.346
N13:C3   1.321
C12:C6   1.405
C1-H14   1.062
C5-H15   1.083
C8-H16   1.082
O10-H17  0.966

angle       value (degrees)
C1-C2-C3    179.7
C2-C3-N4    115.6
C2-C3-N13   116.9
N4-C3-N13   127.6
C3-N4-C5    115.9
N4-C5-C6    122.3
C5-C6-N7    120.6
C5-C6-C12   116.9
N7-C6-C12   122.5
C6-N7-C8    115.8
N7-C8-C9    121.3
C8-C9-O10   116.2
C8-C9-N11   124.2
O10-C9-N11  119.6

## C#Cc1ncc2nnc(/C(=C/C#N)SC)nc2c1NC(F)F

bond     length (Å)
C1#C2    1.207
C2-C3    1.429
C3:N4    1.363
N4:C5    1.307
C5:C6    1.414
C6:N7    1.361
N7:N8    1.292
N8:C9    1.373
C9-C10   1.485
C10=C11  1.353
C11-C12  1.421
C12#N13  1.160
C10-S14  1.742
S14-C15  1.800
C9:N16   1.311
N16:C17  1.351
C17:C18  1.420
C18-N19  1.383
N19-C20  1.421
C20-F21  1.348
C20-F22  1.362
C18:C3   1.395
C17:C6   1.403
C1-H23   1.062
C5-H24   1.082
C11-H25  1.081
C15-H26  1.086
C15-H27  1.088
C15-H28  1.084
N19-H29  1.012
C20-H30  1.082

angle       value (degrees)
C1-C2-C3    176.0
C2-C3-N4    116.7
C2-C3-C18   118.6
N4-C3-C18   124.7
C3-N4-C5    118.7
N4-C5-C6    121.8
C5-C6-N7    119.0
C5-C6-C17   120.0
N7-C6-C17   121.0
C6-N7-N8    118.9
N7-N8-C9    118.8
N8-C9-C10   116.4
N8-C9-N16   125.9
C10-C9-N16  117.7